Bonds broken and formed, calculated (isolated molecules, 298.15 K, bond dissociation enthalpies in kJ/mol, machine-learned potential, ±2 kJ/mol)

CCc1nc(F)c[nH]1 + bromine (BrBr) -> bromoethane (CCBr) + Fc1c[nH]c(Br)n1
Broken: C-C in CCc1nc(F)c[nH]1 460, Br-Br in bromine (BrBr) 192
Formed: C-Br in bromoethane (CCBr) 296, C-Br in Fc1c[nH]c(Br)n1 352
ΔH = 652 - 648 = 4 kJ/mol

CCc1nc(N)c[nH]1 + water (O) -> Nc1c[nH]c(CCO)n1 + hydrogen ([H][H])
Broken: C-H in CCc1nc(N)c[nH]1 424, O-H in water (O) 496
Formed: C-O in Nc1c[nH]c(CCO)n1 409, H-H in hydrogen ([H][H]) 435
ΔH = 920 - 844 = 76 kJ/mol